Bond dissociation enthalpies (calculated, gas phase, 298.15 K, ±0.5 kcal/mol):

CC(=O)Oc1cc[nH]c(=O)c1:

| bond | radicals formed | bond dissociation enthalpy (kcal/mol) |
| --- | --- | --- |
| C-C | [CH3] (methyl radical) + O=[C]Oc1cc[nH]c(=O)c1 | 92.7 |
| C-O | C[C]=O (acetyl radical) + [O]c1cc[nH]c(=O)c1 | 76.9 |
| C-O | CC([O])=O + O=c1c[c]cc[nH]1 | 98.1 |
| C-H | [CH2]C(=O)Oc1cc[nH]c(=O)c1 + [H] (hydrogen atom) | 98.5 |
| C-H | CC(=O)Oc1[c]c[nH]c(=O)c1 + [H] (hydrogen atom) | 118.6 |
| C-H | CC(=O)Oc1c[c][nH]c(=O)c1 + [H] (hydrogen atom) | 113.8 |
| N-H | CC(=O)OC1=CC(=O)[N]C=C1 + [H] (hydrogen atom) | 96.8 |
| C-H | CC(=O)Oc1[c]c(=O)[nH]cc1 + [H] (hydrogen atom) | 115.9 |

CC(=O)c1cc[nH]c(=O)c1:

| bond | radicals formed | bond dissociation enthalpy (kcal/mol) |
| --- | --- | --- |
| C-C | [CH3] (methyl radical) + O=[C]c1cc[nH]c(=O)c1 | 86.4 |
| C-C | C[C]=O (acetyl radical) + O=c1c[c]cc[nH]1 | 95.4 |
| C-H | [CH2]C(=O)c1cc[nH]c(=O)c1 + [H] (hydrogen atom) | 96.5 |
| C-H | CC(=O)c1[c]c[nH]c(=O)c1 + [H] (hydrogen atom) | 117.9 |
| C-H | CC(=O)c1c[c][nH]c(=O)c1 + [H] (hydrogen atom) | 113.4 |
| N-H | CC(=O)C1=CC(=O)[N]C=C1 + [H] (hydrogen atom) | 97.1 |
| C-H | CC(=O)c1[c]c(=O)[nH]cc1 + [H] (hydrogen atom) | 115.1 |

CC(C)(C)c1cc[nH]c(=O)c1:

| bond | radicals formed | bond dissociation enthalpy (kcal/mol) |
| --- | --- | --- |
| C-C | [CH3] (methyl radical) + C[C](C)c1cc[nH]c(=O)c1 | 76.0 |
| C-C | C[C](C)C (tert-butyl radical) + O=c1c[c]cc[nH]1 | 98.3 |
| C-H | [CH2]C(C)(C)c1cc[nH]c(=O)c1 + [H] (hydrogen atom) | 102.1 |
| C-H | CC(C)(C)c1[c]c[nH]c(=O)c1 + [H] (hydrogen atom) | 115.4 |
| C-H | CC(C)(C)c1c[c][nH]c(=O)c1 + [H] (hydrogen atom) | 113.0 |
| N-H | CC(C)(C)C1=CC(=O)[N]C=C1 + [H] (hydrogen atom) | 96.3 |
| C-H | CC(C)(C)c1[c]c(=O)[nH]cc1 + [H] (hydrogen atom) | 114.6 |

CC(C)c1cc[nH]c(=O)c1:

| bond | radicals formed | bond dissociation enthalpy (kcal/mol) |
| --- | --- | --- |
| C-C | [CH3] (methyl radical) + C[CH]c1cc[nH]c(=O)c1 | 76.7 |
| C-C | C[CH]C (isopropyl radical) + O=c1c[c]cc[nH]1 | 100.5 |
| C-H | [CH2]C(C)c1cc[nH]c(=O)c1 + [H] (hydrogen atom) | 101.7 |
| C-H | C[C](C)c1cc[nH]c(=O)c1 + [H] (hydrogen atom) | 86.6 |
| C-H | CC(C)c1[c]c[nH]c(=O)c1 + [H] (hydrogen atom) | 116.0 |
| C-H | CC(C)c1c[c][nH]c(=O)c1 + [H] (hydrogen atom) | 112.9 |
| N-H | CC(C)C1=CC(=O)[N]C=C1 + [H] (hydrogen atom) | 96.5 |
| C-H | CC(C)c1[c]c(=O)[nH]cc1 + [H] (hydrogen atom) | 115.7 |